Relaxed molecules: calculated positions (Å); atoms in the order of the SMILES, hydrogens last

C#CC=C=Cc1ccc([N+](=O)[O-])cc1:

atom x y z
C1 3.721 3.582 -0.041
C2 3.505 2.432 -0.340
C3 3.262 1.081 -0.730
C4 2.477 0.272 -0.055
C5 1.677 -0.531 0.603
C6 0.232 -0.651 0.357
C7 -0.417 0.137 -0.601
C8 -1.779 0.013 -0.809
C9 -2.489 -0.905 -0.047
N10 -3.934 -1.040 -0.263
O11 -4.448 -0.325 -1.111
O12 -4.535 -1.857 0.418
C13 -1.880 -1.699 0.909
C14 -0.513 -1.563 1.106
H15 3.904 4.591 0.229
H16 3.754 0.719 -1.625
H17 2.095 -1.149 1.391
H18 0.153 0.850 -1.179
H19 -2.297 0.613 -1.541
H20 -2.470 -2.398 1.479
H21 -0.017 -2.173 1.850

C=C[C@@H](OC(C)=O)S/C=C/c1ccc(Cl)cc1:

atom x y z
C1 0.840 -3.228 3.926
C2 1.420 -2.105 3.511
C3 1.143 -1.441 2.202
O4 0.228 -2.225 1.441
C5 0.443 -2.288 0.106
C6 -0.663 -3.042 -0.564
O7 1.388 -1.793 -0.452
S8 0.449 0.203 2.539
C9 0.467 0.840 0.908
C10 -0.561 1.537 0.407
C11 -0.598 2.133 -0.932
C12 0.285 1.750 -1.950
C13 0.212 2.326 -3.209
C14 -0.753 3.294 -3.463
Cl15 -0.852 4.004 -5.038
C16 -1.647 3.686 -2.477
C17 -1.565 3.098 -1.221
H18 1.091 -3.652 4.886
H19 0.109 -3.739 3.318
H20 2.145 -1.593 4.131
H21 2.056 -1.308 1.624
H22 -0.845 -3.984 -0.052
H23 -1.575 -2.448 -0.504
H24 -0.405 -3.213 -1.602
H25 1.369 0.660 0.340
H26 -1.439 1.689 1.025
H27 1.021 0.980 -1.767
H28 0.888 2.023 -3.994
H29 -2.394 4.434 -2.694
H30 -2.261 3.399 -0.450

C3 [C@@H]: H21, O4, S8 clockwise seen from C2
C9=C10 E: S8 and C11 on opposite sides